Calculated reaction enthalpies from bond strengths (isolated molecules, 298.15 K, bond dissociation enthalpies in kcal/mol, machine-learned potential, ±0.5 kcal/mol)

C#CC1CCN(C)CC1 + ClCl → C#CC1CCN(C)C(Cl)C1 + Cl: ΔH -36.4 kcal/mol
  broken: C-H in C#CC1CCN(C)CC1 92.0, Cl-Cl in ClCl 57.8
  formed: C-Cl in C#CC1CCN(C)C(Cl)C1 83.2, H-Cl in Cl 103.0

C=C(C)PCCO + F → C=C(C)F + OCCP: ΔH 10.7 kcal/mol
  broken: C-P in C=C(C)PCCO 81.2, F-H in F 136.3
  formed: C-F in C=C(C)F 124.8, P-H in OCCP 82.0